Conformers (calculated, isolated molecules, atoms numbered as in the SMILES, hydrogens last, from a machine-learned potential, ±0.004 eV)

NC(=O)[C@@H]1C[C@@H]2CCC[C@@H]2[C@H](N)CS1

| conformer | shape | energy above the lowest (eV) |
| --- | --- | --- |
| 1 | H15-N1-C2-O3 6°; N1-C2-C4-C5 168°; C10-C11-N12-H29 154° | 0.000 |
| 2 | H15-N1-C2-O3 -8°; N1-C2-C4-C5 113°; C10-C11-N12-H29 175° | 0.016 |
| 3 | H15-N1-C2-O3 167°; N1-C2-C4-C5 172°; C10-C11-N12-H29 -75° | 0.033 |
| 4 | H15-N1-C2-O3 -170°; N1-C2-C4-C5 76°; C10-C11-N12-H29 150° | 0.035 |
| 5 | H15-N1-C2-O3 -168°; N1-C2-C4-C5 116°; C10-C11-N12-H29 59° | 0.041 |

C#C[C@@H]1CC[C@@H](c2ccc(OC)cc2)C1

| conformer | shape | energy above the lowest (eV) |
| --- | --- | --- |
| 1 | C5-C6-C7-C8 54°; C9-C10-O11-C12 -180° | 0.000 |
| 2 | C5-C6-C7-C8 -111°; C9-C10-O11-C12 0° | 0.005 |
| 3 | C5-C6-C7-C8 -128°; C9-C10-O11-C12 179° | 0.009 |
| 4 | C5-C6-C7-C8 61°; C9-C10-O11-C12 0° | 0.013 |
| 5 | C5-C6-C7-C8 2°; C9-C10-O11-C12 -1° | 0.033 |

C#C[C@@H]1CC[C@H](c2ccc(OC)cc2)C1

| conformer | shape | energy above the lowest (eV) |
| --- | --- | --- |
| 1 | C5-C6-C7-C8 115°; C9-C10-O11-C12 0° | 0.000 |
| 2 | C5-C6-C7-C8 114°; C9-C10-O11-C12 -180° | 0.006 |
| 3 | C5-C6-C7-C8 -54°; C9-C10-O11-C12 -180° | 0.015 |
| 4 | C5-C6-C7-C8 123°; C9-C10-O11-C12 -179° | 0.018 |
| 5 | C5-C6-C7-C8 122°; C9-C10-O11-C12 179° | 0.025 |

CS(=O)(=O)C1CCN(N)CC1

| conformer | shape | energy above the lowest (eV) |
| --- | --- | --- |
| 1 | C1-S2-C5-C6 -62°; C7-N8-N9-H20 161°; S2 on C5 equatorial; N9 on N8 equatorial | 0.000 |
| 2 | C1-S2-C5-C6 -177°; C7-N8-N9-H20 -77°; S2 on C5 equatorial; N9 on N8 equatorial | 0.002 |
| 3 | C1-S2-C5-C6 -169°; C7-N8-N9-H20 -41°; S2 on C5 axial; N9 on N8 equatorial | 0.062 |
| 4 | C1-S2-C5-C6 -64°; C7-N8-N9-H20 176°; S2 on C5 equatorial; N9 on N8 equatorial | 0.099 |
| 5 | C1-S2-C5-C6 176°; C7-N8-N9-H20 176°; S2 on C5 equatorial; N9 on N8 equatorial | 0.099 |

CC(=O)NN[C@@H](S)C(=O)O

| conformer | shape | energy above the lowest (eV) |
| --- | --- | --- |
| 1 | C1-C2-N4-N5 169°; C2-N4-N5-C6 125°; N4-N5-C6-S7 -54°; N5-C6-S7-H17 57°; N5-C6-C8-O9 -31°; hydrogen bond N5-H···O3 2.10 Å | 0.000 |
| 2 | C1-C2-N4-N5 -171°; C2-N4-N5-C6 -105°; N4-N5-C6-S7 52°; N5-C6-S7-H17 52°; N5-C6-C8-O9 132° | 0.048 |
| 3 | C1-C2-N4-N5 177°; C2-N4-N5-C6 74°; N4-N5-C6-S7 81°; N5-C6-S7-H17 56°; N5-C6-C8-O9 -9° | 0.069 |
| 4 | C1-C2-N4-N5 -180°; C2-N4-N5-C6 -77°; N4-N5-C6-S7 178°; N5-C6-S7-H17 -147°; N5-C6-C8-O9 -12° | 0.081 |
| 5 | C1-C2-N4-N5 -174°; C2-N4-N5-C6 -82°; N4-N5-C6-S7 153°; N5-C6-S7-H17 -79°; N5-C6-C8-O9 156° | 0.105 |

CC[C@@H]1[C@@H](O)[C@H]1/N=N/[C@@H]1CCCC[C@@H]1C#CN1CCC1

| conformer | shape | energy above the lowest (eV) |
| --- | --- | --- |
| 1 | C1-C2-C3-C4 -88°; C3-C4-O5-H28 62°; C4-C6-N7-N8 -150°; N7-N8-C9-C10 18°; N8 on C9 equatorial; C15 on C14 axial; hydrogen bond O5-H···N7 2.13 Å | 0.000 |
| 2 | C1-C2-C3-C4 -86°; C3-C4-O5-H28 85°; C4-C6-N7-N8 -136°; N7-N8-C9-C10 33°; N8 on C9 equatorial; C15 on C14 axial; hydrogen bond O5-H···N7 2.22 Å | 0.010 |
| 3 | C1-C2-C3-C4 150°; C3-C4-O5-H28 60°; C4-C6-N7-N8 -154°; N7-N8-C9-C10 -117°; N8 on C9 axial; C15 on C14 equatorial; hydrogen bond O5-H···N7 2.21 Å | 0.049 |
| 4 | C1-C2-C3-C4 148°; C3-C4-O5-H28 62°; C4-C6-N7-N8 -161°; N7-N8-C9-C10 -153°; N8 on C9 equatorial; C15 on C14 axial; hydrogen bond O5-H···N7 2.21 Å | 0.099 |
| 5 | C1-C2-C3-C4 -87°; C3-C4-O5-H28 60°; C4-C6-N7-N8 -155°; N7-N8-C9-C10 -126°; N8 on C9 equatorial; C15 on C14 axial; hydrogen bond O5-H···N7 2.20 Å | 0.108 |